Effects of one substituent (calculated, gas phase, 298.15 K, machine-learned potential, ±0.02 eV)

Bond dissociation enthalpy:

substituent	molecule	product	bond dissociation enthalpy (eV)
ethynyl	C#CCCc1cccc(C#C)c1	C#C[CH2] + C#Cc1cccc([CH2])c1	2.897
methylthio	C#Cc1cccc(CCSC)c1	C#Cc1cccc([CH2])c1 + [CH2]SC	3.052
formyl	C#Cc1cccc(CCC=O)c1	C#Cc1cccc([CH2])c1 + [CH2]C=O	3.082
acetyl	C#Cc1cccc(CCC(C)=O)c1	C#Cc1cccc([CH2])c1 + [CH2]C(C)=O	3.158
acetamido	C#Cc1cccc(CCNC(C)=O)c1	C#Cc1cccc([CH2])c1 + [CH2]NC(C)=O	3.161
methoxy	C#Cc1cccc(CCOC)c1	C#Cc1cccc([CH2])c1 + [CH2]OC	3.251
hydroxy	C#Cc1cccc(CCO)c1	C#Cc1cccc([CH2])c1 + [CH2]O	3.282
chloro	C#Cc1cccc(CCCl)c1	C#Cc1cccc([CH2])c1 + [CH2]Cl	3.332
methyl	C#Cc1cccc(CCC)c1	C#Cc1cccc([CH2])c1 + [CH2]C	3.344
ethyl	C#Cc1cccc(CCCC)c1	C#Cc1cccc([CH2])c1 + [CH2]CC	3.361
tert-butyl	C#Cc1cccc(CCC(C)(C)C)c1	C#Cc1cccc([CH2])c1 + [CH2]C(C)(C)C	3.362
isopropyl	C#Cc1cccc(CCC(C)C)c1	C#Cc1cccc([CH2])c1 + [CH2]C(C)C	3.366
H	C#Cc1cccc(CC)c1	C#Cc1cccc([CH2])c1 + [CH3]	3.374
bromo	C#Cc1cccc(CCBr)c1	C#Cc1cccc([CH2])c1 + [CH2]Br	3.384
aminomethyl	C#Cc1cccc(CCCN)c1	C#Cc1cccc([CH2])c1 + [CH2]CN	3.403
hydroxymethyl	C#Cc1cccc(CCCO)c1	C#Cc1cccc([CH2])c1 + [CH2]CO	3.406
benzyl	C#Cc1cccc(CCCc2ccccc2)c1	C#Cc1cccc([CH2])c1 + [CH2]Cc1ccccc1	3.429
fluoro	C#Cc1cccc(CCF)c1	C#Cc1cccc([CH2])c1 + [CH2]F	3.471
trifluoromethyl	C#Cc1cccc(CCC(F)(F)F)c1	C#Cc1cccc([CH2])c1 + [CH2]C(F)(F)F	3.514
methylsulfonyl	C#Cc1cccc(CCS(C)(=O)=O)c1	C#Cc1cccc([CH2])c1 + [CH2]S(C)(=O)=O	3.549

substituent	molecule	product	bond dissociation enthalpy (eV)
bromo	O=C(O)CCCBr	[CH2]C(=O)O + [CH2]CBr	3.677
H	CCCC(=O)O	[CH2]C + [CH2]C(=O)O	3.714
methylthio	CSCCCC(=O)O	[CH2]CSC + [CH2]C(=O)O	3.725
cyanomethyl	N#CCCCCC(=O)O	[CH2]CCC#N + [CH2]C(=O)O	3.733
methylsulfonyl	CS(=O)(=O)CCCC(=O)O	[CH2]CS(C)(=O)=O + [CH2]C(=O)O	3.735
benzyl	O=C(O)CCCCc1ccccc1	[CH2]C(=O)O + [CH2]CCc1ccccc1	3.740
cyclopropyl	O=C(O)CCCC1CC1	[CH2]C(=O)O + [CH2]CC1CC1	3.744
methoxycarbonyl	COC(=O)CCCC(=O)O	[CH2]CC(=O)OC + [CH2]C(=O)O	3.747
chloro	O=C(O)CCCCl	[CH2]C(=O)O + [CH2]CCl	3.757
trifluoromethyl	O=C(O)CCCC(F)(F)F	[CH2]C(=O)O + [CH2]CC(F)(F)F	3.765
carboxy	O=C(O)CCCC(=O)O	[CH2]C(=O)O + [CH2]CC(=O)O	3.770
4-nitrophenyl	O=C(O)CCCc1ccc([N+](=O)[O-])cc1	[CH2]C(=O)O + [CH2]Cc1ccc([N+](=O)[O-])cc1	3.776
dimethylamino	CN(C)CCCC(=O)O	[CH2]CN(C)C + [CH2]C(=O)O	3.777
phenyl	O=C(O)CCCc1ccccc1	[CH2]C(=O)O + [CH2]Cc1ccccc1	3.780
hydroxy	O=C(O)CCCO	[CH2]C(=O)O + [CH2]CO	3.791
acetoxy	CC(=O)OCCCC(=O)O	[CH2]COC(C)=O + [CH2]C(=O)O	3.798
fluoro	O=C(O)CCCF	[CH2]C(=O)O + [CH2]CF	3.800
acetamido	CC(=O)NCCCC(=O)O	[CH2]CNC(C)=O + [CH2]C(=O)O	3.811
nitro	O=C(O)CCC[N+](=O)[O-]	[CH2]C(=O)O + [CH2]C[N+](=O)[O-]	3.816
hydroxymethyl	O=C(O)CCCCO	[CH2]C(=O)O + [CH2]CCO	3.821

Proton affinity:

substituent	molecule	product	proton affinity (eV)
nitro	NC(=O)N1CCOC([N+](=O)[O-])C1	NC(=O)N1CC[OH+]C([N+](=O)[O-])C1	7.946
methylsulfonyl	CS(=O)(=O)C1CN(C(N)=O)CCO1	CS(=O)(=O)C1CN(C(N)=O)CC[OH+]1	8.246
carboxy	NC(=O)N1CCOC(C(=O)O)C1	NC(=O)N1CC[OH+]C(C(=O)O)C1	8.448
methyl	CC1CN(C(N)=O)CCO1	CC1CN(C(N)=O)CC[OH+]1	8.526
formyl	NC(=O)N1CCOC(C=O)C1	NC(=O)N1CC[OH+]C(C=O)C1	8.543
acetoxy	CC(=O)OC1CN(C(N)=O)CCO1	CC(=O)OC1CN(C(N)=O)CC[OH+]1	8.639
isopropyl	CC(C)C1CN(C(N)=O)CCO1	CC(C)C1CN(C(N)=O)CC[OH+]1	8.648
acetyl	CC(=O)C1CN(C(N)=O)CCO1	CC(=O)C1CN(C(N)=O)CC[OH+]1	8.673
hydroxymethyl	NC(=O)N1CCOC(CO)C1	NC(=O)N1CC[OH+]C(CO)C1	8.695